Electron affinities of radicals (computed, gas phase, 298.15 K, from a machine-learned potential, ±2 kJ/mol)

{"radical": "CC(=O)[CH]C=CC(O)Cc1ccccc1", "anion": "CC(=O)[CH-]C=CC(O)Cc1ccccc1", "electron_affinity_kj_per_mol": 212.7}
{"radical": "[CH2]C(=O)ON=CCC(=O)O", "anion": "[CH2-]C(=O)ON=CCC(=O)O", "electron_affinity_kj_per_mol": 238.6}
{"radical": "[CH2]C(=O)CC=CC(O)Cc1ccccc1", "anion": "[CH2-]C(=O)CC=CC(O)Cc1ccccc1", "electron_affinity_kj_per_mol": 242.6}
{"radical": "CC(=O)CC=CC([O])Cc1ccccc1", "anion": "CC(=O)CC=CC([O-])Cc1ccccc1", "electron_affinity_kj_per_mol": 254.2}
{"radical": "CC(=O)ON=C[CH]C(=O)O", "anion": "CC(=O)ON=C[CH-]C(=O)O", "electron_affinity_kj_per_mol": 276.0}
{"radical": "NC(=O)c1c[nH]c(C[O])n1", "anion": "NC(=O)c1c[nH]c(C[O-])n1", "electron_affinity_kj_per_mol": 276.2}
{"radical": "[CH2]S(=O)(=O)C=CC=NC(F)F", "anion": "[CH2-]S(=O)(=O)C=CC=NC(F)F", "electron_affinity_kj_per_mol": 279.0}
{"radical": "NC(=O)C1=C[N]C(CO)=N1", "anion": "NC(=O)c1c[n-]c(CO)n1", "electron_affinity_kj_per_mol": 324.2}
{"radical": "CC(=O)ON=CCC([O])=O", "anion": "CC(=O)ON=CCC(=O)[O-]", "electron_affinity_kj_per_mol": 389.4}